Calculated electron affinities of radicals (gas phase, 298.15 K, machine-learned potential, ±1.8 kJ/mol):

{"radical": "O=CC1=C[N]N=C1", "anion": "O=Cc1cn[n-]c1", "electron_affinity_kj_per_mol": 366.2}